# Computed bond dissociation enthalpies (isolated molecules, 298.15 K, ±0.5 kcal/mol)

## CSCC(=O)OC(C)=O

| bond | radicals formed | bond dissociation enthalpy (kcal/mol) |
| --- | --- | --- |
| C-S | C[S] + [CH2]C(=O)OC(C)=O | 68.6 |
| C-S | methyl radical ([CH3]) + CC(=O)OC(=O)C[S] | 75.3 |
| C-C | [CH2]SC + CC(=O)O[C]=O | 82.1 |
| C-H | CS[CH]C(=O)OC(C)=O + hydrogen atom ([H]) | 85.4 |
| C-O | CSCC([O])=O + acetyl radical (C[C]=O) | 88.0 |
| C-O | CSC[C]=O + CC([O])=O | 89.8 |
| C-C | CSCC(=O)O[C]=O + methyl radical ([CH3]) | 92.2 |
| C-H | [CH2]SCC(=O)OC(C)=O + hydrogen atom ([H]) | 94.9 |
| C-H | [CH2]C(=O)OC(=O)CSC + hydrogen atom ([H]) | 98.7 |

## CSCC(=O)P(C)C

| bond | radicals formed | bond dissociation enthalpy (kcal/mol) |
| --- | --- | --- |
| C-P | CSC[C]=O + C[P]C | 64.8 |
| C-S | C[S] + [CH2]C(=O)P(C)C | 67.4 |
| C-C | [CH2]SC + CP(C)[C]=O | 69.5 |
| C-S | methyl radical ([CH3]) + CP(C)C(=O)C[S] | 71.9 |
| C-P | C[P]C(=O)CSC + methyl radical ([CH3]) | 72.3 |
| C-H | CS[CH]C(=O)P(C)C + hydrogen atom ([H]) | 83.7 |
| C-H | [CH2]SCC(=O)P(C)C + hydrogen atom ([H]) | 94.8 |
| C-H | [CH2]P(C)C(=O)CSC + hydrogen atom ([H]) | 96.3 |

## CSCC(=O)c1cccs1

| bond | radicals formed | bond dissociation enthalpy (kcal/mol) |
| --- | --- | --- |
| C-S | C[S] + [CH2]C(=O)c1cccs1 | 67.6 |
| C-S | methyl radical ([CH3]) + O=C(C[S])c1cccs1 | 75.3 |
| C-C | [CH2]SC + O=[C]c1cccs1 | 76.6 |
| C-H | CS[CH]C(=O)c1cccs1 + hydrogen atom ([H]) | 84.2 |
| C-H | [CH2]SCC(=O)c1cccs1 + hydrogen atom ([H]) | 94.5 |
| C-C | CSC[C]=O + [c]1cccs1 | 104.7 |
| C-H | CSCC(=O)c1[c]ccs1 + hydrogen atom ([H]) | 115.1 |
| C-H | CSCC(=O)c1c[c]cs1 + hydrogen atom ([H]) | 115.7 |
| C-H | CSCC(=O)c1cc[c]s1 + hydrogen atom ([H]) | 117.3 |

## CSCC(N)=O

| bond | radicals formed | bond dissociation enthalpy (kcal/mol) |
| --- | --- | --- |
| C-S | C[S] + [CH2]C(N)=O | 70.8 |
| C-S | methyl radical ([CH3]) + NC(=O)C[S] | 74.5 |
| C-C | [CH2]SC + N[C]=O | 80.7 |
| C-H | CS[CH]C(N)=O + hydrogen atom ([H]) | 89.0 |
| C-H | [CH2]SCC(N)=O + hydrogen atom ([H]) | 94.9 |
| C-N | CSC[C]=O + amino radical ([NH2]) | 100.1 |
| N-H | CSCC([NH])=O + hydrogen atom ([H]) | 113.3 |

## C[Si](C)(C)C(=O)CC#N

| bond | radicals formed | bond dissociation enthalpy (kcal/mol) |
| --- | --- | --- |
| C-C | C[Si](C)(C)[C]=O + [CH2]C#N | 66.9 |
| C-Si | C[Si](C)C + N#CC[C]=O | 80.3 |
| C-H | C[Si](C)(C)C(=O)[CH]C#N + hydrogen atom ([H]) | 88.6 |
| C-Si | methyl radical ([CH3]) + C[Si](C)C(=O)CC#N | 90.4 |
| C-H | [CH2][Si](C)(C)C(=O)CC#N + hydrogen atom ([H]) | 100.5 |
| C-C | [CH2]C(=O)[Si](C)(C)C + [C]#N | 112.6 |

## C[Si](C)(C)C(=O)CC=O

| bond | radicals formed | bond dissociation enthalpy (kcal/mol) |
| --- | --- | --- |
| C-C | C[Si](C)(C)[C]=O + [CH2]C=O | 66.7 |
| C-C | [CH2]C(=O)[Si](C)(C)C + formyl radical ([CH]=O) | 75.5 |
| C-Si | C[Si](C)C + O=[C]CC=O | 77.8 |
| C-H | C[Si](C)(C)C(=O)C[C]=O + hydrogen atom ([H]) | 88.8 |
| C-H | C[Si](C)(C)C(=O)[CH]C=O + hydrogen atom ([H]) | 89.5 |
| C-Si | methyl radical ([CH3]) + C[Si](C)C(=O)CC=O | 90.2 |
| C-H | [CH2][Si](C)(C)C(=O)CC=O + hydrogen atom ([H]) | 101.2 |

## C[Si](C)(C)CC(=O)F

| bond | radicals formed | bond dissociation enthalpy (kcal/mol) |
| --- | --- | --- |
| C-Si | C[Si](C)C + [CH2]C(=O)F | 90.7 |
| C-Si | methyl radical ([CH3]) + C[Si](C)CC(=O)F | 93.2 |
| C-H | C[Si](C)(C)[CH]C(=O)F + hydrogen atom ([H]) | 96.8 |
| C-C | [CH2][Si](C)(C)C + O=[C]F | 98.0 |
| C-H | [CH2][Si](C)(C)CC(=O)F + hydrogen atom ([H]) | 101.4 |
| C-F | C[Si](C)(C)C[C]=O + fluorine atom ([F]) | 121.5 |

## Cc1ccc(C(=O)CC2CCC2)cc1

| bond | radicals formed | bond dissociation enthalpy (kcal/mol) |
| --- | --- | --- |
| C-C | Cc1ccc([C]=O)cc1 + [CH2]C1CCC1 | 83.4 |
| C-C | [CH2]C(=O)c1ccc(C)cc1 + [CH]1CCC1 | 85.4 |
| C-H | [CH2]c1ccc(C(=O)CC2CCC2)cc1 + hydrogen atom ([H]) | 88.8 |
| C-H | Cc1ccc(C(=O)[CH]C2CCC2)cc1 + hydrogen atom ([H]) | 91.4 |
| C-H | Cc1ccc(C(=O)C[C]2CCC2)cc1 + hydrogen atom ([H]) | 98.1 |
| C-C | Cc1cc[c]cc1 + O=[C]CC1CCC1 | 98.6 |
| C-H | Cc1ccc(C(=O)CC2C[CH]C2)cc1 + hydrogen atom ([H]) | 99.9 |
| C-H | Cc1ccc(C(=O)CC2[CH]CC2)cc1 + hydrogen atom ([H]) | 100.5 |
| C-C | methyl radical ([CH3]) + O=C(CC1CCC1)c1cc[c]cc1 | 103.7 |
| C-H | Cc1c[c]c(C(=O)CC2CCC2)cc1 + hydrogen atom ([H]) | 111.5 |
| C-H | Cc1[c]cc(C(=O)CC2CCC2)cc1 + hydrogen atom ([H]) | 112.5 |